Calculated forces (eV/Å, ±0.009) and positions (Å), a distorted molecule. Atoms in the order of the SMILES, hydrogens last

# CCc1nccc(C2CCC2)n1

Energy above the relaxed shape: 2.010 eV

{"atoms": ["C", "C", "C", "N", "C", "C", "C", "C", "C", "C", "C", "N", "H", "H", "H", "H", "H", "H", "H", "H", "H", "H", "H", "H", "H", "H"],
 "forces": [[2.893, -0.531, -1.307], [1.736, 6.112, -6.163], [-5.874, -3.502, 6.137], [-0.188, -2.236, 1.253], [2.278, 0.882, -3.721], [-0.476, 3.768, 0.998], [0.552, -1.1, -0.17], [-1.335, 0.8, -1.729], [1.248, 2.715, 1.452], [2.69, 0.804, -2.266], [1.545, -2.373, 1.394], [0.371, -1.016, -0.288], [-0.134, 0.44, 0.681], [-0.892, 0.475, 0.138], [-0.719, -0.257, 0.674], [0.541, -2.403, 0.431], [0.013, 0.266, 1.987], [0.13, -0.311, -0.671], [-0.17, -1.262, 0.346], [-0.365, -0.102, 0.328], [-2.25, -0.754, -0.423], [-0.308, -0.386, 0.273], [-1.061, -2.535, 1.345], [-0.251, 0.721, 0.931], [-0.785, 0.859, -1.04], [0.814, 0.926, -0.59]],
 "positions": [[1.92, 2.957, -0.214], [0.504, 2.727, -0.625], [-0.099, 1.828, 0.168], [-0.784, 2.315, 1.312], [-1.394, 1.354, 2.194], [-1.363, -0.036, 1.812], [-0.733, -0.349, 0.635], [-0.621, -1.806, 0.243], [-1.041, -2.209, -1.286], [0.075, -3.169, -1.265], [0.72, -2.354, -0.134], [-0.117, 0.551, -0.151], [2.025, 3.276, 0.798], [2.568, 2.04, -0.304], [2.459, 3.665, -0.895], [0.016, 3.81, -0.654], [0.49, 2.407, -1.746], [-1.827, 1.764, 3.119], [-1.94, -0.66, 2.434], [-1.116, -2.454, 0.944], [-2.01, -2.5, -1.463], [-0.765, -1.335, -1.906], [-0.148, -4.128, -1.005], [0.623, -3.353, -2.237], [1.293, -2.943, 0.667], [1.34, -1.582, -0.488]]}